**Calculated geometry and vibrations (isolated molecules, Å, at the energy minimum)**

**C[C@H]1CCCNCNC1, C7H16N2**

25
C[C@H]1CCCNCNC1 C7H16N2
H -0.379 0.074 2.765
H 1.702 -1.196 0.257
H 1.550 0.751 1.754
C 0.560 -0.440 -1.374
N -1.836 0.625 -0.229
H -2.615 1.225 -0.457
C -0.419 -0.105 1.688
C -1.785 0.392 1.205
C -1.880 -0.567 -1.061
H -0.493 -1.905 -0.404
H 3.400 0.615 0.270
H 3.224 -0.051 -1.355
H 0.239 0.525 -1.771
N -0.624 -1.269 -1.175
H -0.343 -1.188 1.572
C 1.430 -0.207 -0.136
H -2.619 -1.298 -0.707
H -2.189 -0.236 -2.054
C 2.712 0.500 -0.567
H -2.562 -0.311 1.540
C 0.773 0.575 1.006
H -1.988 1.350 1.685
H 1.191 -0.909 -2.134
H 2.482 1.496 -0.949
H 0.468 1.555 0.632

Frequencies (harmonic, cm-1): 120, 122, 218, 221, 236, 303, 319, 340, 375, 392, 487, 508, 589, 669, 758, 788, 839, 866, 893, 923, 956, 988, 996, 1036, 1069, 1096, 1107, 1172, 1176, 1193, 1196, 1227, 1267, 1302, 1310, 1326, 1356, 1362, 1369, 1387, 1397, 1408, 1415, 1438, 1478, 1487, 1494, 1498, 1502, 1505, 1509, 1514, 1516, 2945, 2970, 2981, 3014, 3024, 3029, 3037, 3052, 3057, 3072, 3077, 3079, 3101, 3111, 3554, 3581
Zero-point energy: 614.3 kJ/mol
Entropy at 298.15 K (vibrations below 60 cm^-1 counted as 60): 383.8 J/(mol K)
Rotational constants (GHz): 2.339, 1.372, 1.012

**C=C(C)CC(=N)OCS(C)(=O)=O, C7H13NO3S**

25
C=C(C)CC(=N)OCS(C)(=O)=O C7H13NO3S
C -0.226 0.183 0.213
H -1.274 -2.308 3.357
H -0.112 3.325 -0.384
C 2.106 0.958 -2.227
C -1.399 -0.764 0.242
H -0.771 -3.358 -0.156
O -0.600 1.358 -0.355
C -0.909 -3.101 0.885
H -1.510 -1.174 -0.764
C 0.384 2.360 -0.469
H 2.610 1.038 -3.188
S 1.138 2.425 -2.096
H -2.465 -1.111 2.834
O 0.099 2.364 -3.079
H -0.777 -0.656 2.971
H 1.451 0.093 -2.208
N 0.961 -0.015 0.603
C -1.234 -1.861 1.255
C -1.446 -1.470 2.687
H 2.819 0.925 -1.409
H -2.295 -0.176 0.444
H -0.783 -3.888 1.615
H 1.172 2.249 0.271
H 1.038 -0.947 0.999
O 2.023 3.552 -2.039

Frequencies (harmonic, cm-1): 25, 34, 52, 79, 92, 163, 194, 204, 209, 244, 259, 328, 356, 376, 422, 456, 460, 503, 548, 561, 656, 699, 740, 797, 853, 883, 892, 932, 947, 964, 973, 996, 1014, 1046, 1052, 1075, 1126, 1186, 1211, 1280, 1287, 1328, 1347, 1361, 1385, 1412, 1420, 1446, 1452, 1454, 1459, 1472, 1492, 1504, 1709, 1714, 3032, 3052, 3067, 3086, 3093, 3099, 3133, 3144, 3164, 3172, 3190, 3234, 3503
Zero-point energy: 532.9 kJ/mol
Entropy at 298.15 K (vibrations below 60 cm^-1 counted as 60): 488.9 J/(mol K)
Rotational constants (GHz): 2.152, 0.359, 0.352

**C(=N/[C@H]1CC[C@@]23NCC[C@@H]2CCS[C@H]13)/c1ncco1, C14H19N3OS**

38
C(=N/[C@H]1CC[C@@]23NCC[C@@H]2CCS[C@H]13)/c1ncco1 C14H19N3OS
H 1.214 3.815 -3.754
N 0.659 1.816 -3.172
H 0.501 1.696 3.387
C -1.099 0.178 3.406
H -1.465 -1.782 2.487
H -2.175 0.345 3.365
H -0.432 -2.049 -0.069
C 1.509 2.191 -5.198
H 0.391 -1.348 -4.341
C -1.437 0.350 -1.008
C 0.742 0.707 -3.842
N 0.140 0.947 1.449
H -2.539 -0.836 0.459
C -0.702 -0.999 2.514
C -0.563 -0.309 1.155
N 0.020 -1.139 -2.366
S 1.820 -1.591 0.489
C 0.629 -1.590 2.999
H 0.435 -2.161 3.911
H 1.131 0.739 1.499
C 0.364 -0.666 -3.496
H 1.924 2.536 -6.125
H -0.828 0.017 4.449
H 2.269 -2.874 2.420
H -2.130 -0.065 -1.738
C 1.155 2.780 -4.034
H -1.007 2.235 2.671
H -1.363 1.420 -1.180
C 1.347 -2.482 1.995
C -1.874 0.030 0.436
H 0.723 -3.331 1.706
O 1.249 0.860 -5.095
H 1.304 -0.777 3.280
H 0.718 0.502 -1.225
C -0.343 1.378 2.776
H -2.390 0.866 0.906
C -0.032 -0.288 -1.189
C 0.135 -1.124 0.073

Frequencies (harmonic, cm-1): 24, 32, 53, 86, 106, 128, 145, 157, 194, 232, 233, 268, 302, 324, 346, 372, 387, 448, 462, 530, 548, 578, 624, 646, 684, 702, 725, 732, 758, 775, 781, 804, 825, 847, 873, 881, 891, 908, 921, 929, 930, 954, 967, 973, 996, 1010, 1023, 1050, 1062, 1073, 1088, 1111, 1118, 1122, 1137, 1142, 1162, 1167, 1183, 1196, 1221, 1230, 1236, 1248, 1254, 1271, 1299, 1306, 1308, 1313, 1323, 1332, 1335, 1366, 1367, 1372, 1392, 1398, 1434, 1460, 1470, 1483, 1484, 1499, 1503, 1526, 1539, 1591, 1686, 3022, 3023, 3034, 3040, 3044, 3049, 3060, 3069, 3072, 3081, 3086, 3101, 3106, 3109, 3133, 3138, 3276, 3307, 3499
Zero-point energy: 844.7 kJ/mol
Entropy at 298.15 K (vibrations below 60 cm^-1 counted as 60): 535.9 J/(mol K)
Rotational constants (GHz): 0.749, 0.200, 0.182

**COc1ccc(CC(=O)[C@H](O)[S@@](C)=O)cc1, C11H14O4S**

30
COc1ccc(CC(=O)[C@H](O)[S@@](C)=O)cc1 C11H14O4S
C 0.539 1.032 -0.622
S 1.271 -3.077 -1.015
H 0.027 -4.265 -2.612
H -1.643 4.352 -1.585
H -0.982 2.757 2.472
C -0.463 1.991 -0.782
H -0.310 -1.676 0.109
H -0.800 2.240 -1.776
O -1.980 3.556 0.301
O 1.646 -1.933 -1.887
C 1.481 -1.645 1.334
H -0.669 -4.455 -0.973
H 0.799 1.057 2.747
C 0.441 -2.372 0.490
C 1.009 0.689 0.639
O -0.123 -3.416 1.205
C -1.006 2.609 0.340
H 0.950 0.538 -1.493
H 2.537 -0.576 -0.153
C -0.547 2.265 1.614
C -2.449 3.940 -0.976
H -2.904 3.097 -1.500
C -0.244 -3.758 -1.690
H 0.411 -3.483 2.014
H -3.198 4.704 -0.802
C 0.449 1.315 1.756
H 2.839 -0.050 1.523
H -0.922 -2.932 -1.897
C 2.076 -0.366 0.814
O 1.768 -2.136 2.406

Frequencies (harmonic, cm-1): 26, 35, 45, 59, 96, 99, 141, 157, 208, 217, 250, 250, 272, 293, 341, 345, 356, 374, 400, 425, 461, 522, 527, 568, 592, 645, 654, 704, 737, 745, 809, 834, 840, 851, 875, 948, 957, 964, 981, 984, 1032, 1081, 1093, 1107, 1131, 1162, 1182, 1190, 1200, 1213, 1226, 1255, 1289, 1307, 1324, 1331, 1339, 1360, 1436, 1457, 1460, 1467, 1469, 1480, 1507, 1517, 1555, 1629, 1663, 1753, 3022, 3047, 3058, 3060, 3091, 3124, 3154, 3160, 3171, 3173, 3182, 3206, 3220, 3644
Zero-point energy: 622.8 kJ/mol
Entropy at 298.15 K (vibrations below 60 cm^-1 counted as 60): 542.2 J/(mol K)
Rotational constants (GHz): 0.820, 0.254, 0.224

**C=C[C@H](Br)C[C@@H](C=C)c1ccco1, C11H13BrO**

26
C=C[C@H](Br)C[C@@H](C=C)c1ccco1 C11H13BrO
O -1.060 -1.579 -1.531
H -0.148 0.863 -3.498
H 3.566 -1.193 0.157
H -1.313 1.064 0.228
H -0.936 -0.513 0.913
H 0.875 1.053 -0.974
C 0.201 1.063 1.746
H 0.412 0.214 4.325
C 2.811 -0.480 -0.142
Br 0.934 2.819 1.216
C -0.713 1.281 2.898
H 1.224 -1.845 -0.006
H -1.838 -0.975 -4.647
C 1.529 -0.829 -0.235
H 1.078 0.494 2.044
H -2.309 -2.785 -2.658
C -0.573 -0.014 -3.043
C -1.713 -1.893 -2.685
H -1.608 1.858 2.699
H -1.180 0.939 4.923
C -0.367 -0.426 -1.767
C -1.454 -0.973 -3.643
H 3.133 0.530 -0.361
C -0.483 0.785 4.113
C -0.494 0.423 0.559
C 0.429 0.118 -0.631

Frequencies (harmonic, cm-1): 29, 44, 67, 70, 76, 98, 149, 164, 242, 277, 309, 318, 346, 387, 433, 495, 588, 610, 645, 692, 725, 746, 804, 821, 861, 877, 899, 936, 944, 946, 953, 970, 1013, 1024, 1027, 1050, 1100, 1101, 1130, 1158, 1182, 1206, 1232, 1257, 1259, 1281, 1314, 1320, 1326, 1344, 1387, 1421, 1461, 1463, 1478, 1552, 1643, 1687, 1690, 3032, 3074, 3087, 3120, 3141, 3147, 3153, 3165, 3236, 3243, 3258, 3268, 3292
Zero-point energy: 555.3 kJ/mol
Entropy at 298.15 K (vibrations below 60 cm^-1 counted as 60): 498.8 J/(mol K)
Rotational constants (GHz): 0.962, 0.305, 0.288

**C=C[C@H]1C[C@H](NO)[C@](OC(F)(F)F)(C(=O)OCF)N1, C9H12F4N2O4**

31
C=C[C@H]1C[C@H](NO)[C@](OC(F)(F)F)(C(=O)OCF)N1 C9H12F4N2O4
H 1.829 2.800 2.317
H 2.061 2.476 -0.719
F -2.820 -3.198 -1.875
C -0.798 0.683 0.723
N 1.436 0.184 0.102
O -1.283 -1.791 -1.160
H -0.857 1.713 0.367
H 2.300 4.023 0.277
H -1.925 -3.426 -0.099
F -0.199 0.440 -3.740
H -2.610 0.213 -0.028
C 0.540 0.352 -2.645
H 1.964 -0.676 0.097
O -2.204 -1.106 1.340
C 0.045 0.617 1.983
C 1.459 0.831 1.427
C 1.809 2.292 1.358
C 2.068 2.968 0.242
H -0.039 -0.374 2.426
N -2.172 0.258 0.886
C 0.098 -0.045 -0.320
H 2.196 0.324 2.052
H -0.252 1.368 2.712
H -2.642 -1.032 2.190
C -0.207 -1.544 -0.414
F 1.525 1.241 -2.755
F 1.108 -0.860 -2.619
O 0.446 -2.385 0.145
O -0.245 0.583 -1.579
C -1.696 -3.147 -1.125
H -0.932 -3.781 -1.567

Frequencies (harmonic, cm-1): 36, 44, 50, 68, 79, 101, 112, 122, 144, 146, 162, 208, 227, 238, 245, 280, 330, 344, 352, 377, 380, 451, 472, 509, 531, 547, 580, 614, 635, 645, 683, 690, 727, 787, 815, 848, 856, 878, 912, 962, 966, 987, 1019, 1025, 1036, 1053, 1073, 1082, 1119, 1144, 1155, 1168, 1179, 1196, 1211, 1232, 1259, 1276, 1279, 1280, 1305, 1323, 1329, 1348, 1368, 1395, 1411, 1444, 1460, 1497, 1504, 1512, 1534, 1695, 1795, 3060, 3068, 3075, 3089, 3132, 3143, 3164, 3164, 3259, 3488, 3574, 3836
Zero-point energy: 603.5 kJ/mol
Entropy at 298.15 K (vibrations below 60 cm^-1 counted as 60): 579.9 J/(mol K)
Rotational constants (GHz): 0.491, 0.356, 0.251